One bond to hydrogen stretched or pressed, computed positions (Å) and forces (eV/Å, ±0.009). Atoms in the order of the SMILES, hydrogens last

molecule	bond	relaxed length (Å)	length (Å)	force on H, away from its neighbour (eV/Å)	energy above the relaxed shape (eV)
CP(C)/N=C\C=C/C(C)(C)C	C7–H20	1.085	0.955	6.559	0.377

CP(C)/N=C\C=C/C(C)(C)C

{"atoms": ["C", "P", "C", "N", "C", "C", "C", "C", "C", "C", "C", "H", "H", "H", "H", "H", "H", "H", "H", "H", "H", "H", "H", "H", "H", "H", "H", "H", "H"],
 "positions": [[-3.676, 0.927, -2.84], [-2.416, 1.496, -1.647], [-3.241, 0.951, -0.098], [-1.293, 0.205, -1.877], [-0.251, 0.063, -1.144], [0.156, 0.929, -0.037], [1.107, 0.686, 0.881], [1.982, -0.54, 1.068], [1.146, -1.817, 1.189], [2.979, -0.666, -0.09], [2.771, -0.36, 2.366], [-3.273, 1.013, -3.848], [-3.956, -0.109, -2.656], [-4.556, 1.566, -2.767], [-3.491, -0.11, -0.148], [-2.595, 1.126, 0.76], [-4.156, 1.528, 0.036], [0.403, -0.767, -1.396], [-0.362, 1.881, 0.017], [1.261, 1.385, 1.513], [0.442, -1.738, 2.017], [1.801, -2.668, 1.38], [0.577, -2.026, 0.285], [2.479, -0.822, -1.043], [3.588, 0.234, -0.172], [3.645, -1.513, 0.087], [2.099, -0.267, 3.22], [3.393, 0.535, 2.322], [3.422, -1.218, 2.537]],
 "forces": [[-0.005, 0.007, -0.022], [-0.016, 0.004, 0.01], [0.014, -0.029, 0.009], [0.036, -0.021, -0.004], [-0.05, 0.042, -0.005], [0.016, -0.124, -0.067], [-1.016, -4.64, -4.217], [-0.071, -0.063, -0.087], [0.025, -0.024, 0.001], [0.03, -0.027, 0.032], [-0.006, 0.043, -0.021], [-0.004, 0.0, 0.008], [0.003, 0.003, 0.004], [0.005, -0.006, 0.004], [0.004, 0.014, -0.002], [-0.006, 0.004, -0.006], [-0.01, 0.01, -0.001], [0.007, -0.007, -0.004], [-0.004, 0.017, 0.008], [1.067, 4.785, 4.357], [-0.005, 0.005, 0.006], [-0.009, 0.004, 0.001], [0.005, 0.003, 0.0], [-0.01, 0.003, -0.013], [0.001, 0.0, -0.009], [-0.003, 0.009, -0.006], [-0.008, -0.003, 0.014], [0.006, -0.005, 0.007], [0.003, -0.002, 0.005]]}